Bond dissociation enthalpies (calculated, isolated molecules, 298.15 K, some bonds left out, ±0.5 kcal/mol)

CC(=O)Nc1ccc(Br)o1:

bond	radicals formed	bond dissociation enthalpy (kcal/mol)
C-C	methyl radical, [CH3] + O=[C]Nc1ccc(Br)o1	89.8
C-N	acetyl radical, C[C]=O + [NH]c1ccc(Br)o1	70.4
C-N	CC([NH])=O + Brc1cc[c]o1	117.7
C-Br	CC(=O)Nc1cc[c]o1 + bromine atom, [Br]	86.6
C-H	[CH2]C(=O)Nc1ccc(Br)o1 + hydrogen atom, [H]	97.6
N-H	CC(=O)[N]c1ccc(Br)o1 + hydrogen atom, [H]	84.9
C-H	CC(=O)Nc1[c]cc(Br)o1 + hydrogen atom, [H]	121.6
C-H	CC(=O)Nc1c[c]c(Br)o1 + hydrogen atom, [H]	120.9

CC(=O)Nc1ccc(C(C)C)o1:

bond	radicals formed	bond dissociation enthalpy (kcal/mol)
C-C	methyl radical, [CH3] + CC(C)c1ccc(N[C]=O)o1	89.1
C-N	acetyl radical, C[C]=O + CC(C)c1ccc([NH])o1	70.2
C-N	CC([NH])=O + CC(C)c1cc[c]o1	117.0
C-C	CC(=O)Nc1cc[c]o1 + isopropyl radical, C[CH]C	111.5
C-C	C[CH]c1ccc(NC(C)=O)o1 + methyl radical, [CH3]	72.8
C-H	[CH2]C(=O)Nc1ccc(C(C)C)o1 + hydrogen atom, [H]	97.8
N-H	CC(=O)[N]c1ccc(C(C)C)o1 + hydrogen atom, [H]	83.9
C-H	CC(=O)Nc1[c]cc(C(C)C)o1 + hydrogen atom, [H]	121.5
C-H	CC(=O)Nc1c[c]c(C(C)C)o1 + hydrogen atom, [H]	119.5
C-H	C[C](C)c1ccc(NC(C)=O)o1 + hydrogen atom, [H]	81.8
C-H	[CH2]C(C)c1ccc(NC(C)=O)o1 + hydrogen atom, [H]	102.4

CC(=O)Nc1ccc(C=O)o1:

bond	radicals formed	bond dissociation enthalpy (kcal/mol)
C-C	methyl radical, [CH3] + O=[C]Nc1ccc(C=O)o1	90.3
C-N	acetyl radical, C[C]=O + [NH]c1ccc(C=O)o1	72.0
C-N	CC([NH])=O + O=Cc1cc[c]o1	118.7
C-C	CC(=O)Nc1cc[c]o1 + formyl radical, [CH]=O	108.7
C-H	[CH2]C(=O)Nc1ccc(C=O)o1 + hydrogen atom, [H]	97.7
N-H	CC(=O)[N]c1ccc(C=O)o1 + hydrogen atom, [H]	87.2
C-H	CC(=O)Nc1[c]cc(C=O)o1 + hydrogen atom, [H]	121.9
C-H	CC(=O)Nc1c[c]c(C=O)o1 + hydrogen atom, [H]	120.1
C-H	CC(=O)Nc1ccc([C]=O)o1 + hydrogen atom, [H]	90.8

CC(=O)Nc1ccc(Cc2ccccc2)o1:

bond	radicals formed	bond dissociation enthalpy (kcal/mol)
C-C	methyl radical, [CH3] + O=[C]Nc1ccc(Cc2ccccc2)o1	89.2
C-N	acetyl radical, C[C]=O + [NH]c1ccc(Cc2ccccc2)o1	70.0
C-N	CC([NH])=O + [c]1ccc(Cc2ccccc2)o1	117.0
C-C	CC(=O)Nc1cc[c]o1 + benzyl radical, [CH2]c1ccccc1	100.8
C-C	[CH2]c1ccc(NC(C)=O)o1 + phenyl radical, [c]1ccccc1	85.8
C-H	[CH2]C(=O)Nc1ccc(Cc2ccccc2)o1 + hydrogen atom, [H]	97.5
N-H	CC(=O)[N]c1ccc(Cc2ccccc2)o1 + hydrogen atom, [H]	84.4
C-H	CC(=O)Nc1[c]cc(Cc2ccccc2)o1 + hydrogen atom, [H]	120.7
C-H	CC(=O)Nc1c[c]c(Cc2ccccc2)o1 + hydrogen atom, [H]	119.8
C-H	CC(=O)Nc1ccc([CH]c2ccccc2)o1 + hydrogen atom, [H]	78.3
C-H	CC(=O)Nc1ccc(Cc2[c]cccc2)o1 + hydrogen atom, [H]	112.7
C-H	CC(=O)Nc1ccc(Cc2c[c]ccc2)o1 + hydrogen atom, [H]	112.5
C-H	CC(=O)Nc1ccc(Cc2cc[c]cc2)o1 + hydrogen atom, [H]	112.9

CC(=O)Nc1ccc(O)o1:

bond	radicals formed	bond dissociation enthalpy (kcal/mol)
C-N	acetyl radical, C[C]=O + [NH]c1ccc(O)o1	66.5
C-O	CC(=O)Nc1cc[c]o1 + hydroxyl radical, [OH]	116.9
C-H	[CH2]C(=O)Nc1ccc(O)o1 + hydrogen atom, [H]	97.4
N-H	CC(=O)[N]c1ccc(O)o1 + hydrogen atom, [H]	79.4
C-H	CC(=O)Nc1[c]cc(O)o1 + hydrogen atom, [H]	119.0
C-H	CC(=O)Nc1c[c]c(O)o1 + hydrogen atom, [H]	120.8
O-H	CC(=O)Nc1ccc([O])o1 + hydrogen atom, [H]	60.3

CC(=O)Nc1ccc(S)o1:

bond	radicals formed	bond dissociation enthalpy (kcal/mol)
C-C	methyl radical, [CH3] + O=[C]Nc1ccc(S)o1	89.6
C-N	CC([NH])=O + Sc1cc[c]o1	117.4
C-S	CC(=O)Nc1cc[c]o1 + sulfanyl radical, [SH]	96.1
C-H	[CH2]C(=O)Nc1ccc(S)o1 + hydrogen atom, [H]	97.7
N-H	CC(=O)[N]c1ccc(S)o1 + hydrogen atom, [H]	84.6
C-H	CC(=O)Nc1[c]cc(S)o1 + hydrogen atom, [H]	121.5
C-H	CC(=O)Nc1c[c]c(S)o1 + hydrogen atom, [H]	120.1
S-H	CC(=O)Nc1ccc([S])o1 + hydrogen atom, [H]	69.3